Electron affinities of radicals (computed, gas phase, 298.15 K, ±2 kJ/mol):

radical: anion; electron affinity (kJ/mol)
- [C]#Cc1nsnc1SC: [C-]#Cc1nsnc1SC; 356.9